Conformers (calculated, gas phase, atoms numbered as in the SMILES, hydrogens last, machine-learned potential, ±0.4 kJ/mol):

**C=Cc1ccc2c(C(=O)OC)c[nH]c2c1**

conformer,shape,ΔE (kJ/mol)
1,C1-C2-C3-C4 -2°; C6-C7-C8-O9 178°; C7-C8-O10-C11 180°,0.0
2,C1-C2-C3-C4 -179°; C6-C7-C8-O9 0°; C7-C8-O10-C11 180°,0.4
3,C1-C2-C3-C4 168°; C6-C7-C8-O9 -179°; C7-C8-O10-C11 -179°,1.3

**C=Cc1ccc2c(C(C)=O)c[nH]c2c1**

conformer,shape,ΔE (kJ/mol)
1,C1-C2-C3-C4 166°; C6-C7-C8-C9 179°,0.0
2,C1-C2-C3-C4 0°; C6-C7-C8-C9 -1°,2.1

**C=Cc1ccc2c(C(C)C)c[nH]c2c1**

conformer,shape,ΔE (kJ/mol)
1,C1-C2-C3-C4 6°; C6-C7-C8-C9 -61°,0.0
2,C1-C2-C3-C4 -167°; C6-C7-C8-C9 -62°,1.5
3,C1-C2-C3-C4 1°; C6-C7-C8-C9 -123°,2.7

**C=Cc1ccc2c(CO)c[nH]c2c1**

conformer,shape,ΔE (kJ/mol)
1,C1-C2-C3-C4 -167°; C6-C7-C8-O9 60°; C7-C8-O9-H21 47°,0.0
2,C1-C2-C3-C4 171°; C6-C7-C8-O9 78°; C7-C8-O9-H21 -43°,3.1
3,C1-C2-C3-C4 -3°; C6-C7-C8-O9 -66°; C7-C8-O9-H21 173°,5.1
4,C1-C2-C3-C4 168°; C6-C7-C8-O9 179°; C7-C8-O9-H21 178°,6.1
5,C1-C2-C3-C4 174°; C6-C7-C8-O9 -65°; C7-C8-O9-H21 173°,6.5

**C=Cc1ccc2c(Cl)c[nH]c2c1**

conformer,shape,ΔE (kJ/mol)
1,C1-C2-C3-C4 0°,0.0
2,C1-C2-C3-C4 180°,1.7

**CC(=O)Nc1c[nH]c2cc(C(C)(C)C)ccc12**

conformer,shape,ΔE (kJ/mol)
1,C1-C2-N4-C5 178°; C2-N4-C5-C6 1°; C9-C10-C11-C12 120°,0.0
2,C1-C2-N4-C5 177°; C2-N4-C5-C6 2°; C9-C10-C11-C12 0°,0.3
3,C1-C2-N4-C5 -178°; C2-N4-C5-C6 -1°; C9-C10-C11-C12 -178°,2.6
4,C1-C2-N4-C5 10°; C2-N4-C5-C6 -108°; C9-C10-C11-C12 -179°,10.8
5,C1-C2-N4-C5 0°; C2-N4-C5-C6 1°; C9-C10-C11-C12 0°,17.2